Isomers (calculated, gas phase, 298.15 K)

C6H9NO (±0.8 kJ/mol)

isomer,ΔH relative to the lowest isomer listed (kJ/mol)
COC/C=C/CC#N,0.0
COC/C=C\CC#N,11.7

C17H27BClNO3 (±1.4 kJ/mol)

isomer,ΔH relative to the lowest isomer listed (kJ/mol)
CC(C)[C@@H](O[C@@H]1CCCC[C@](Cl)(B(O)O)CN1)c1ccccc1,0.0
CC(C)[C@@H](O[C@@H]1CCCC[C@@](Cl)(B(O)O)CN1)c1ccccc1,2.0
CC(C)[C@@H](O[C@H]1CCCC[C@@](Cl)(B(O)O)CN1)c1ccccc1,14.8
CC(C)[C@@H](O[C@H]1CCCC[C@](Cl)(B(O)O)CN1)c1ccccc1,18.7

C6H13NO2S (±1.9 kJ/mol)

isomer,ΔH relative to the lowest isomer listed (kJ/mol)
CC[C@@H](N)C(=O)OCSC,0.0
CN(CS)C(=O)CCCO,7.1
CS(=O)(=O)CNCC1CC1,154.4

C8H15NO2 (±0.9 kJ/mol)

isomer,ΔH relative to the lowest isomer listed (kJ/mol)
CC(C)(C)COC(=O)/C=C\N,0.0
CC(C)(C)COC(=O)/C=C/N,16.9

C14H25N5 (±1.2 kJ/mol)

isomer,ΔH relative to the lowest isomer listed (kJ/mol)
CCc1c[nH]c(NC[C@@H]2CC[C@H]3NCC[C@H]3CN2)n1,0.0
CCc1c[nH]c(NC[C@@H]2CC[C@@H]3NCC[C@@H]3CN2)n1,11.1
CCc1c[nH]c(NC[C@@H]2CC[C@@H]3NCC[C@H]3CN2)n1,14.3
CCc1c[nH]c(NC[C@@H]2CC[C@H]3NCC[C@@H]3CN2)n1,15.5

C10H17N3O3 (±1.1 kJ/mol)

isomer,ΔH relative to the lowest isomer listed (kJ/mol)
CCO[C@H]1CC[C@H]([C@@H](O)c2nnno2)CC1,0.0
CCO[C@H]1CC[C@@H]([C@@H](O)c2nnno2)CC1,5.3

C6H10FNO2 (±0.8 kJ/mol)

isomer,ΔH relative to the lowest isomer listed (kJ/mol)
CN(C)[C@@H]1C[C@@H](F)C(=O)O1,0.0
CN(C)[C@@H]1C[C@H](F)C(=O)O1,0.4

C11H9FO3 (±3 kJ/mol)

isomer,ΔH relative to the lowest isomer listed (kJ/mol)
CC(=O)CC(=O)C(=O)c1ccc(F)cc1,0.0
C#Cc1cc(CO)ccc1C(=O)OCF,134.3